**Reaction enthalpies from bond strengths (computed, isolated molecules, 298.15 K, bond dissociation enthalpies in kcal/mol, machine-learned potential, ±0.6 kcal/mol)**

CC(=O)CC(CCN)c1ccccc1 + Cl → CC(=O)CC(Cl)c1ccccc1 + CCN
Broken: C-C in CC(=O)CC(CCN)c1ccccc1 77.5, Cl-H in Cl 103.0
Formed: C-Cl in CC(=O)CC(Cl)c1ccccc1 72.2, C-H in CCN 101.7
ΔH = 180.5 - 173.9 = 6.6 kcal/mol

CC(=O)CCC(CC1CC1)C(F)(F)F + BrBr → BrCC1CC1 + CC(=O)CCC(Br)C(F)(F)F
Broken: C-C in CC(=O)CCC(CC1CC1)C(F)(F)F 86.3, Br-Br in BrBr 46.0
Formed: C-Br in BrCC1CC1 68.8, C-Br in CC(=O)CCC(Br)C(F)(F)F 68.8
ΔH = 132.3 - 137.6 = -5.3 kcal/mol

CC(=O)NC(CCC#N)CCc1ccccc1 + CCl → CCCc1ccccc1 + CC(=O)NC(Cl)CCC#N
Broken: C-C in CC(=O)NC(CCC#N)CCc1ccccc1 84.5, C-Cl in CCl 83.6
Formed: C-C in CCCc1ccccc1 90.0, C-Cl in CC(=O)NC(Cl)CCC#N 78.4
ΔH = 168.1 - 168.4 = -0.3 kcal/mol